Calculated conformers (gas phase, atoms numbered as in the SMILES, hydrogens last, ±0.4 kJ/mol)

**COC(=O)[C@H]1CC[C@@H](SC)CC1**

conformer,shape,ΔE (kJ/mol)
1,C1-O2-C3-O4 0°; O2-C3-C5-C6 -170°; C7-C8-S9-C10 -64°; C3 on C5 axial; S9 on C8 equatorial,0.0
2,C1-O2-C3-O4 0°; O2-C3-C5-C6 43°; C7-C8-S9-C10 -68°; C3 on C5 axial; S9 on C8 equatorial,0.0
3,C1-O2-C3-O4 -1°; O2-C3-C5-C6 51°; C7-C8-S9-C10 62°; C3 on C5 axial; S9 on C8 equatorial,0.9
4,C1-O2-C3-O4 1°; O2-C3-C5-C6 84°; C7-C8-S9-C10 -165°,21.0

**c1ccc2c(O[C@@H]3CC[C@@]45CC[C@@H]4CCC[C@@H]35)ccnc2c1**

conformer,shape,ΔE (kJ/mol)
1,C4-C5-O6-C7 -174°; C5-O6-C7-C8 -173°,0.0
2,C4-C5-O6-C7 176°; C5-O6-C7-C8 -77°,2.2
3,C4-C5-O6-C7 178°; C5-O6-C7-C8 -72°,4.0
4,C4-C5-O6-C7 -173°; C5-O6-C7-C8 -173°,15.5

**c1ccc2c(O[C@@H]3CC[C@@]45CC[C@@H]4CCC[C@H]35)ccnc2c1**

conformer,shape,ΔE (kJ/mol)
1,C4-C5-O6-C7 179°; C5-O6-C7-C8 -75°,0.0
2,C4-C5-O6-C7 -173°; C5-O6-C7-C8 -161°; C9 on C10 equatorial; C11 on C10 axial; C12 on C13 axial; C7 on C17 equatorial,1.1
3,C4-C5-O6-C7 179°; C5-O6-C7-C8 -155°,4.6

**c1ccc2c(O[C@@H]3CC[C@]45CC[C@@H]4CCC[C@@H]35)ccnc2c1**

conformer,shape,ΔE (kJ/mol)
1,C4-C5-O6-C7 -179°; C5-O6-C7-C8 -74°,0.0
2,C4-C5-O6-C7 178°; C5-O6-C7-C8 -164°,1.5

**NC(=O)c1ccccc1O[C@@H](N)[C@@H]1NC[C@H]2CCCC[C@@H]2C[C@@H]1O**

conformer,shape,ΔE (kJ/mol)
1,H25-N1-C2-O3 -1°; N1-C2-C4-C5 -156°; C8-C9-O10-C11 20°; C9-O10-C11-N12 69°; O10-C11-N12-H32 54°; C15 on C16 equatorial; C22 on C21 equatorial; hydrogen bond N1-H···O24 2.17 Å,0.0
2,H25-N1-C2-O3 170°; N1-C2-C4-C5 171°; C8-C9-O10-C11 68°; C9-O10-C11-N12 73°; O10-C11-N12-H32 48°; hydrogen bond N14-H···N12 2.22 Å; hydrogen bond O24-H···N14 1.99 Å,10.3
3,H25-N1-C2-O3 3°; N1-C2-C4-C5 175°; C8-C9-O10-C11 -3°; C9-O10-C11-N12 72°; O10-C11-N12-H32 62°; C15 on C16 equatorial; C22 on C21 equatorial; hydrogen bond N12-H···O24 2.20 Å,11.5
4,H25-N1-C2-O3 8°; N1-C2-C4-C5 -46°; C8-C9-O10-C11 -89°; C9-O10-C11-N12 72°; O10-C11-N12-H32 132°; C15 on C16 equatorial; C22 on C21 equatorial; hydrogen bond N12-H···O24 2.13 Å; hydrogen bond O24-H···N14 1.92 Å,16.7
5,H25-N1-C2-O3 158°; N1-C2-C4-C5 -36°; C8-C9-O10-C11 92°; C9-O10-C11-N12 50°; O10-C11-N12-H32 -157°; hydrogen bond N14-H···O3 2.18 Å; hydrogen bond O24-H···N14 1.96 Å,29.4

**NC(=O)c1ccccc1O[C@@H](N)[C@@H]1NC[C@H]2CCCC[C@@H]2C[C@H]1O**

conformer,shape,ΔE (kJ/mol)
1,H25-N1-C2-O3 -7°; N1-C2-C4-C5 52°; C8-C9-O10-C11 69°; C9-O10-C11-N12 59°; O10-C11-N12-H32 43°; C15 on C16 equatorial; C22 on C21 equatorial; hydrogen bond N12-H···O3 2.14 Å; hydrogen bond N14-H···N12 2.28 Å,0.0
2,H25-N1-C2-O3 2°; N1-C2-C4-C5 178°; C8-C9-O10-C11 68°; C9-O10-C11-N12 70°; O10-C11-N12-H32 63°; C15 on C16 equatorial; C22 on C21 equatorial; hydrogen bond O24-H···N12 2.29 Å,5.3
3,H25-N1-C2-O3 -170°; N1-C2-C4-C5 -176°; C8-C9-O10-C11 -39°; C9-O10-C11-N12 175°; O10-C11-N12-H32 70°; C15 on C16 equatorial; C22 on C21 equatorial,5.4
4,H25-N1-C2-O3 167°; N1-C2-C4-C5 -51°; C8-C9-O10-C11 -40°; C9-O10-C11-N12 115°; O10-C11-N12-H32 -51°; C15 on C16 equatorial; C22 on C21 equatorial; hydrogen bond N12-H···O24 2.20 Å; hydrogen bond N14-H···O3 2.07 Å,9.9
5,H25-N1-C2-O3 6°; N1-C2-C4-C5 166°; C8-C9-O10-C11 102°; C9-O10-C11-N12 157°; O10-C11-N12-H32 108°; C15 on C16 equatorial; C22 on C21 equatorial,14.1